Conformers (computed, isolated molecules, atoms numbered as in the SMILES, hydrogens last, machine-learned potential, ±0.1 kcal/mol)

CN[C@@H]1CC[C@@]2(NO[Si](C)(C)C)NOC[C@H]2C1:

| conformer | shape | relative energy (kcal/mol) |
| --- | --- | --- |
| 1 | C1-N2-C3-C4 -64°; C5-C6-N7-O8 73°; C6-N7-O8-Si9 -142°; N7-O8-Si9-C10 -179° | 0.00 |
| 2 | C1-N2-C3-C4 -173°; C5-C6-N7-O8 173°; C6-N7-O8-Si9 142°; N7-O8-Si9-C10 -60°; N2 on C3 equatorial; N7 on C6 axial; N13 on C6 equatorial; C15 on C16 axial | 0.88 |
| 3 | C1-N2-C3-C4 -60°; C5-C6-N7-O8 71°; C6-N7-O8-Si9 -139°; N7-O8-Si9-C10 180° | 1.61 |
| 4 | C1-N2-C3-C4 -168°; C5-C6-N7-O8 64°; C6-N7-O8-Si9 -144°; N7-O8-Si9-C10 -61°; N2 on C3 equatorial; N7 on C6 axial; N13 on C6 equatorial; C15 on C16 axial | 2.28 |
| 5 | C1-N2-C3-C4 -67°; C5-C6-N7-O8 165°; C6-N7-O8-Si9 140°; N7-O8-Si9-C10 180°; hydrogen bond N13-H···O8 2.18 Å | 2.47 |

CN[C@@H]1CC[C@]2(NO[Si](C)(C)C)NOC[C@H]2C1:

| conformer | shape | relative energy (kcal/mol) |
| --- | --- | --- |
| 1 | C1-N2-C3-C4 -165°; C5-C6-N7-O8 -58°; C6-N7-O8-Si9 -136°; N7-O8-Si9-C10 65°; N2 on C3 axial; N7 on C6 axial; N13 on C6 equatorial; C15 on C16 equatorial | 0.00 |
| 2 | C1-N2-C3-C4 48°; C5-C6-N7-O8 -73°; C6-N7-O8-Si9 143°; N7-O8-Si9-C10 178° | 3.79 |
| 3 | C1-N2-C3-C4 -71°; C5-C6-N7-O8 -162°; C6-N7-O8-Si9 -154°; N7-O8-Si9-C10 -179°; N2 on C3 axial; N7 on C6 axial; N13 on C6 equatorial; C15 on C16 equatorial | 3.91 |